Enthalpies of isomers of C11H12O6S (calculated, gas phase, 298.15 K, from a machine-learned potential, ±3 kJ/mol)

isomer: ΔH relative to the lowest isomer listed (kJ/mol)
COC(=O)COC(=O)c1cccc(S(C)(=O)=O)c1: 25
CC(=O)Oc1cccc(C(=O)OCS(C)(=O)=O)c1: 20
CC(=O)OCOC(=O)c1cccc(S(C)(=O)=O)c1: 0